Conformers, computed (isolated molecules, atoms numbered as in the SMILES, hydrogens last, ±0.4 kJ/mol):

OC[C@H]1CCCN1

conformer	shape	ΔE (kJ/mol)
1	H8-O1-C2-C3 -44°; O1-C2-C3-C4 -61°; hydrogen bond O1-H···N7 2.23 Å	0.0
2	H8-O1-C2-C3 47°; O1-C2-C3-C4 -165°; hydrogen bond O1-H···N7 2.19 Å	2.0
3	H8-O1-C2-C3 174°; O1-C2-C3-C4 179°	9.8
4	H8-O1-C2-C3 -177°; O1-C2-C3-C4 -60°	11.3
5	H8-O1-C2-C3 178°; O1-C2-C3-C4 -177°	12.3

OC[C@H]1CCCNCC1

conformer	shape	ΔE (kJ/mol)
1	H10-O1-C2-C3 63°; O1-C2-C3-C4 62°	0.0
2	H10-O1-C2-C3 -177°; O1-C2-C3-C4 66°	1.1
3	H10-O1-C2-C3 63°; O1-C2-C3-C4 178°	2.7
4	H10-O1-C2-C3 -177°; O1-C2-C3-C4 64°	4.4
5	H10-O1-C2-C3 179°; O1-C2-C3-C4 -62°	6.2

OC[C@H]1CCCOC1

conformer	shape	ΔE (kJ/mol)
1	H9-O1-C2-C3 -42°; O1-C2-C3-C4 -62°; C2 on C3 axial; hydrogen bond O1-H···O7 2.05 Å	0.0
2	H9-O1-C2-C3 -179°; O1-C2-C3-C4 177°; C2 on C3 equatorial	0.7
3	H9-O1-C2-C3 -64°; O1-C2-C3-C4 178°; C2 on C3 equatorial	0.8
4	H9-O1-C2-C3 178°; O1-C2-C3-C4 61°; C2 on C3 equatorial	2.4
5	H9-O1-C2-C3 73°; O1-C2-C3-C4 -62°; C2 on C3 equatorial	3.3